Enthalpies of isomers (calculated, gas phase, 298.15 K)

C10H13N8O5P (±0.015 eV)

isomer	enthalpy above the lowest of these (eV)
Cc1nc(NC(=O)N(O/C=N/O)c2nnnn2C(=O)P(C)C)co1	0.053
Cc1nc(NC(=O)N(O/C=N\O)c2nnnn2C(=O)P(C)C)co1	0.000

C9H10 (±0.008 eV)

isomer	enthalpy above the lowest of these (eV)
C#C/C(=C/C=C)C1CC1	0.063
C#C/C(=C\C=C)C1CC1	0.000

C11H10O3S (±0.03 eV)

isomer	enthalpy above the lowest of these (eV)
C#CCCC(=O)OC(=O)Cc1cccs1	0.861
CC#CCC(=O)OC(=O)Cc1cccs1	0.776
C=C/C=C(/C(=O)C(=O)OC)c1cccs1	0.772
C=C/C=C(\OC(C)=O)C(=O)c1cccs1	0.316
O=C(Cc1cccs1)OCc1ccco1	0.071
O=C(Cc1ccco1)OCc1cccs1	0.058
C=C/C=C(/C(=O)CC(=O)O)c1cccs1	0.002
C=C/C=C(/C(=O)OC(C)=O)c1cccs1	0.000

C14H23N6OPS2 (±0.015 eV)

isomer	enthalpy above the lowest of these (eV)
CP(C)[C@H](N[C@H]1Cc2nnsc2C[C@@H]1CCO)c1nscc1NN	0.107
CP(C)[C@H](N[C@H]1Cc2nnsc2C[C@H]1CCO)c1nscc1NN	0.100
CP(C)[C@H](N[C@@H]1Cc2nnsc2C[C@H]1CCO)c1nscc1NN	0.078
CP(C)[C@H](N[C@@H]1Cc2nnsc2C[C@@H]1CCO)c1nscc1NN	0.000

C12H9N5O4 (±0.04 eV)

isomer	enthalpy above the lowest of these (eV)
O=Cc1cccc(N(/C=N/O)c2cncc([N+](=O)[O-])n2)c1	3.956
C=Cc1nc(C=O)c(C(=O)O)cc1C(=O)c1n[nH]nc1N	0.000

C13H20ClN3O4 (±0.013 eV)

isomer	enthalpy above the lowest of these (eV)
CCO[C@H]1COC[C@@H]2CO[C@H](Cl)C[C@]21[C@@H](O)c1nnc[nH]1	0.078
CCO[C@H]1COC[C@H]2CO[C@H](Cl)C[C@@]21[C@H](O)c1nnc[nH]1	0.059
CCO[C@H]1COC[C@H]2CO[C@H](Cl)C[C@]21[C@H](O)c1nnc[nH]1	0.051
CCO[C@H]1COC[C@H]2CO[C@H](Cl)C[C@]21[C@@H](O)c1nnc[nH]1	0.000

C3H5BrS (±0.011 eV)

isomer	enthalpy above the lowest of these (eV)
S[C@H]1C[C@@H]1Br	0.543
C/C(Br)=C/S	0.000

C9H14ClNS (±0.02 eV)

isomer	enthalpy above the lowest of these (eV)
C=C[C@]12CSCC[C@H]1NC[C@H]2Cl	0.045
CN(C)CC[C@H](Cl)c1cccs1	0.000